Geometry, computed (gas phase, Å, at the energy minimum)

34
C11H16N6O
N 0.155 2.516 -3.648
H 4.232 -0.687 2.044
H 3.147 -0.251 -1.160
H 3.048 1.211 -0.169
C -1.013 -0.889 1.727
C 1.175 -0.555 0.744
C 3.151 -0.659 2.146
C -2.861 -0.181 -1.971
N -1.743 1.644 -3.645
H -3.076 -0.173 -3.033
N 2.561 -0.604 0.825
H 1.139 0.106 -1.304
C -0.841 -0.147 -0.554
N -1.473 0.209 -1.766
H 2.847 -1.566 2.664
N 0.241 1.688 -2.608
C -0.979 1.149 -2.628
H -2.663 0.456 3.161
H -1.245 -1.335 3.805
C 0.369 -0.900 1.842
H -2.281 -2.285 2.742
H 4.372 0.049 0.060
H -3.556 0.498 -1.473
N -0.992 2.510 -4.276
C 3.313 0.147 -0.161
H 2.879 0.203 2.768
H -2.706 -0.477 0.497
H 0.809 -1.179 2.788
C -1.864 -1.292 2.905
C -1.629 -0.510 0.539
H 0.917 3.108 -3.930
H -2.998 -1.185 -1.580
O -2.987 -0.446 3.100
C 0.550 -0.173 -0.450

Structure: CN(C)c1cc(CO)cc(N(C)c2nn[nH]n2)c1

29
C8H17FO2Si
C -0.774 -1.138 -2.340
H 3.433 0.785 0.634
H 1.164 -0.386 3.843
H -0.014 -1.814 -1.946
O 2.343 -1.706 1.300
C 0.943 -1.247 3.213
H -2.895 2.020 -1.057
H 2.996 1.632 -0.852
C 1.401 0.474 -0.013
H -1.298 -1.506 0.783
Si -1.279 0.140 -1.073
C -2.575 1.277 -1.790
C 1.521 -1.016 1.834
H -0.138 -1.362 3.134
H -0.063 2.031 -0.014
H 2.405 2.232 0.703
H -0.369 -0.667 -3.237
H 0.577 1.634 -1.593
F 1.480 -2.371 3.775
H -2.198 1.812 -2.663
O 0.956 0.080 1.313
C 2.638 1.334 0.132
H -2.147 -0.032 1.250
H -3.458 0.716 -2.099
C -1.974 -0.728 0.429
H 1.651 -0.439 -0.555
H -2.925 -1.203 0.183
C 0.227 1.192 -0.654
H -1.628 -1.746 -2.642

Structure: C[C@H](C[Si](C)(C)C)OC(=O)CF

37
C11H18N4O2S2
H 2.175 1.668 -2.087
H -1.119 2.470 5.078
H -1.429 0.674 -0.863
C -0.391 -2.099 0.409
S -0.002 1.446 -2.463
H 1.820 0.306 -3.034
C -0.239 2.167 4.538
H 0.654 1.193 0.342
H 0.542 -2.574 0.074
N 1.013 2.583 4.911
N 1.583 1.263 -2.796
H -2.253 1.020 3.117
C -0.189 1.350 3.431
O -0.725 1.097 -3.644
H -2.231 -0.506 1.344
C -0.050 -2.108 -4.280
H 0.717 -0.930 1.785
C -1.286 0.716 2.735
H 1.452 -0.208 -0.402
C -0.066 -0.747 1.043
C 0.494 0.186 -0.049
C 1.824 2.033 4.040
H -0.326 -1.137 -4.684
H 2.894 2.145 4.019
H 1.572 0.793 2.356
H 0.719 -2.562 -4.900
H -0.913 -2.768 -4.248
H -0.855 -2.753 1.146
C -1.275 -0.167 1.724
C -0.483 0.253 -1.215
O -0.126 2.734 -1.859
H -1.640 -2.816 -1.039
C -0.797 -1.132 -1.779
N -1.330 -1.918 -0.693
N 1.158 1.277 3.129
S 0.660 -1.914 -2.629
H -1.550 -1.036 -2.557

Structure: CS[C@H]1NC[C@H](/C=C\c2cnc[nH]2)C[C@H]1S(N)(=O)=O

37
C11H18N4O2S2
H -0.216 -0.407 1.684
C -0.007 1.282 -2.174
H 1.195 -4.552 -0.025
C 0.763 -0.416 1.199
H 0.565 1.616 0.500
C -0.104 0.276 -1.073
H -0.685 2.912 -3.276
H -1.828 2.052 0.486
O 3.225 -0.403 2.033
C -4.062 3.449 -1.243
N -3.129 3.257 -2.210
H 1.542 -5.349 1.526
O 1.745 1.469 2.724
C -2.053 2.608 -1.637
H 1.852 0.711 -0.280
C 0.257 -1.123 -1.573
H -0.418 -1.431 -2.370
C -2.413 2.465 -0.316
H 2.103 -1.800 0.271
C 0.824 0.641 0.089
H 1.888 -1.593 3.936
H 1.270 -1.108 -1.988
H 2.738 -4.245 0.818
N -3.661 2.988 -0.083
N 1.436 -0.699 3.803
S 1.945 0.079 2.454
S 0.894 -3.105 1.860
C 1.676 -4.442 0.942
H 1.489 -0.079 4.599
H -1.134 0.249 -0.705
N 0.216 -2.132 -0.522
H -3.215 3.504 -3.179
H -0.735 -2.260 -0.193
H -5.005 3.927 -1.438
C -0.872 2.277 -2.417
H 0.849 1.188 -2.834
C 1.065 -1.805 0.613

Structure: CS[C@H]1NC[C@H](/C=C\c2cnc[nH]2)C[C@@H]1S(N)(=O)=O

37
C11H18N4O2S2
O -0.060 -0.591 4.431
H 1.236 1.502 4.232
C -0.322 0.571 0.673
H 2.250 1.099 2.953
C 0.551 0.118 -1.610
C -0.783 0.003 2.014
H -3.776 -0.805 3.631
H -1.215 0.975 0.188
H -0.168 -2.465 -0.954
H -3.491 0.816 2.950
C -1.590 -1.305 1.852
N 1.098 1.237 -4.368
C -3.931 -0.162 2.767
H -0.181 -2.657 1.370
C 0.305 -0.471 -0.259
H -1.549 -1.383 -0.874
H 2.622 -0.172 -1.651
C -0.632 -1.681 -0.357
O 1.469 -1.235 2.575
H 4.218 0.637 -3.806
H -4.999 -0.035 2.607
C 3.236 0.901 -4.159
S -3.284 -0.940 1.277
H -0.330 0.488 -2.131
N -1.000 -2.253 0.932
S 0.545 -0.312 3.166
H -1.694 -1.791 2.822
H 1.235 2.087 -6.325
C 2.043 0.743 -3.496
H 0.108 1.267 -4.216
C 1.752 1.656 -5.485
H -1.380 0.746 2.545
C 1.757 0.198 -2.188
N 3.046 1.471 -5.395
N 1.299 1.144 3.290
H 1.255 -0.807 0.160
H 0.360 1.406 0.835

Structure: CS[C@H]1NC[C@@H](/C=C/c2cnc[nH]2)C[C@@H]1S(N)(=O)=O